# Proton affinities of FCSCC1CC1 (calculated, isolated molecules, 298.15 K, ±1.8 kJ/mol)

{"ion_formed": "FC[SH+]CC1CC1", "atom": "S", "proton_affinity_kj_per_mol": 814}